Geometry and vibrations (computed, isolated molecules, Å, at the energy minimum)

CC[C@](C)(c1nc2cccc(NN)c2o1)[C@@H](F)C(N)=O, C13H17FN4O2

Frequencies (harmonic, cm-1): 13, 40, 52, 67, 84, 98, 116, 142, 174, 189, 192, 215, 232, 264, 280, 291, 304, 320, 325, 335, 356, 362, 370, 428, 476, 504, 531, 555, 564, 575, 581, 610, 626, 649, 681, 744, 746, 763, 792, 798, 808, 861, 875, 880, 924, 936, 948, 973, 979, 1025, 1039, 1051, 1066, 1082, 1092, 1103, 1156, 1174, 1182, 1212, 1233, 1234, 1295, 1305, 1308, 1328, 1343, 1344, 1368, 1378, 1392, 1406, 1422, 1424, 1454, 1488, 1505, 1507, 1511, 1519, 1523, 1539, 1608, 1616, 1656, 1681, 1693, 1771, 3041, 3053, 3060, 3106, 3110, 3123, 3129, 3131, 3149, 3190, 3205, 3224, 3450, 3564, 3597, 3609, 3750
Zero-point energy: 8.192 eV
Entropy at 298.15 K (vibrations below 60 cm^-1 counted as 60): 591.7 J/(mol K)
Rotational constants (GHz): 0.691, 0.184, 0.179

37
C13H17FN4O2
C -2.5677 -2.3511 -2.5626
C -0.5294 1.4956 2.2382
H 0.7185 1.8352 -1.7551
H -1.2195 -3.8872 -3.2249
H 1.6925 -0.0503 2.0370
H -1.5042 1.8693 1.9293
C 0.4564 2.6740 0.2358
H 0.9332 3.4135 0.8757
C -0.2204 -2.5258 -1.9072
N 1.1940 -4.4428 -2.3058
C -1.3233 -3.0029 -2.6132
H -3.3833 -2.7682 -3.1360
H 2.2559 1.6288 2.0198
C 0.3804 1.3403 1.0085
H 2.3819 0.6311 0.5689
H -0.5640 3.0162 0.0571
C -0.4640 -1.3735 -1.1654
H 2.2322 2.2690 -0.9584
C -1.6825 -0.7220 -1.1027
H 0.7046 2.4045 5.2145
O 0.1504 3.6164 3.0966
F -0.7267 0.2309 2.7977
H 0.1863 0.8553 4.6159
N 1.0527 -3.0860 -1.9506
C -2.7809 -1.2054 -1.8136
H 1.6132 -2.8729 -1.1421
C 0.0357 2.4241 3.3049
H -3.7391 -0.7110 -1.7773
O 0.4290 -0.6974 -0.3746
H 0.4054 -4.9805 -1.9585
C 1.1918 2.5612 -1.0929
C 1.7635 0.8530 1.4341
N 0.3988 1.8215 4.4575
H 1.1935 -4.5086 -3.3141
N -1.5395 0.3824 -0.2593
C -0.3099 0.3398 0.1239
H 1.1846 3.5236 -1.6012

C1C[C@H]2CCNC[C@H]2SCN1, C8H16N2S

Frequencies (harmonic, cm-1): 81, 125, 179, 211, 218, 252, 300, 332, 360, 384, 438, 480, 520, 549, 572, 673, 690, 762, 783, 797, 875, 892, 910, 929, 970, 983, 1028, 1035, 1065, 1081, 1097, 1138, 1158, 1164, 1181, 1206, 1209, 1235, 1268, 1271, 1297, 1310, 1318, 1333, 1347, 1350, 1373, 1384, 1390, 1403, 1420, 1462, 1472, 1478, 1493, 1500, 1510, 1516, 1527, 2941, 2978, 3018, 3022, 3029, 3036, 3046, 3050, 3060, 3068, 3083, 3088, 3103, 3120, 3530, 3554
Zero-point energy: 6.634 eV
Entropy at 298.15 K (vibrations below 60 cm^-1 counted as 60): 409.8 J/(mol K)
Rotational constants (GHz): 1.749, 0.731, 0.583

27
C8H16N2S
H 2.4445 2.3228 -0.9570
H -1.5003 -1.6939 1.3366
H -1.4085 -2.3016 -2.2746
C 0.1352 -1.6951 -0.8842
N 1.8229 2.2688 1.0000
H 1.9348 0.2229 -1.6906
C -0.7905 0.1711 0.4936
H -3.1639 -1.8627 -0.5690
C 1.6073 1.9074 -0.3962
C 0.7208 2.0349 1.8865
H 0.8337 -1.9761 -1.6732
N -2.2795 -1.3796 -0.6253
C -1.2549 -2.2594 -1.1957
H 2.6493 1.8002 1.3473
H -1.3259 -3.2835 -0.8091
C 1.4963 0.4062 -0.7063
H -2.7381 -0.4497 1.1886
H 0.5245 -2.1211 0.0441
H 2.1091 -0.1436 0.0130
H -0.1273 2.6431 1.5693
H -0.4344 0.2327 -1.5970
H 1.0009 2.3360 2.8938
S 0.0948 0.3218 2.0682
H 0.7126 2.4334 -0.7407
C 0.0875 -0.1791 -0.7276
C -1.8804 -0.8919 0.6854
H -1.2704 1.1360 0.3198

COCc1nc[nH]n1, C4H7N3O

Frequencies (harmonic, cm-1): 36, 110, 143, 225, 309, 383, 470, 559, 683, 694, 828, 869, 942, 992, 996, 1011, 1106, 1144, 1184, 1188, 1221, 1290, 1310, 1375, 1395, 1477, 1484, 1490, 1497, 1500, 1520, 1556, 3008, 3023, 3082, 3132, 3144, 3270, 3679
Zero-point energy: 3.306 eV
Entropy at 298.15 K (vibrations below 60 cm^-1 counted as 60): 359.6 J/(mol K)
Rotational constants (GHz): 5.146, 1.417, 1.233

15
C4H7N3O
H -0.8922 -2.0982 2.3400
H -1.2964 -0.6602 1.3736
H -1.5558 -2.2800 0.6996
O 0.4293 -1.7111 0.8693
H -0.1936 -1.6808 -1.0998
C -0.9042 -1.6773 1.3392
H 1.5508 -1.5132 -0.7863
C -0.3793 2.1915 -0.6395
N 1.5086 1.0457 -0.5554
C 0.4419 0.2627 -0.5403
H 1.5485 3.0889 -0.6490
N 0.9601 2.2769 -0.6167
N -0.7502 0.9296 -0.5953
C 0.5591 -1.2237 -0.4497
H -1.0267 3.0493 -0.6895

O=C(N[C@H]1CN[C@H]2CCC[C@H]2C1)c1ccccc1, C15H20N2O

Frequencies (harmonic, cm-1): 22, 32, 51, 68, 93, 151, 177, 187, 229, 257, 306, 333, 338, 396, 407, 410, 425, 476, 494, 550, 555, 617, 625, 665, 678, 703, 720, 745, 793, 815, 823, 841, 855, 860, 867, 915, 918, 941, 946, 956, 976, 994, 1011, 1016, 1019, 1036, 1042, 1050, 1070, 1098, 1101, 1114, 1140, 1150, 1174, 1174, 1180, 1203, 1218, 1240, 1258, 1267, 1285, 1298, 1309, 1324, 1327, 1334, 1345, 1353, 1358, 1370, 1379, 1390, 1404, 1412, 1474, 1479, 1487, 1493, 1497, 1505, 1516, 1522, 1554, 1628, 1652, 1719, 2959, 2966, 3025, 3038, 3044, 3059, 3066, 3087, 3088, 3089, 3092, 3105, 3120, 3169, 3184, 3195, 3206, 3214, 3528, 3630
Zero-point energy: 9.054 eV
Entropy at 298.15 K (vibrations below 60 cm^-1 counted as 60): 517.5 J/(mol K)
Rotational constants (GHz): 0.792, 0.262, 0.225

38
C15H20N2O
C -0.8358 -2.6149 -0.4343
H -1.6371 -2.0429 1.4883
C -2.7579 4.1105 0.8760
C -1.0201 2.3866 -0.4408
H 1.3378 0.4361 0.5029
H 1.7018 0.2157 -1.7997
H 0.5524 -1.1715 2.3521
H 1.7177 -3.4947 -0.6712
H -1.7908 -2.5317 -0.9521
H 0.1455 -2.5483 -2.2259
C -0.8384 -1.7438 0.8107
C -2.0601 4.5506 -0.2450
N -1.1122 -0.3842 0.3873
C 2.4984 -0.2519 -1.2218
H 3.5923 -2.1233 -1.3452
H -0.8145 -0.1420 -0.5418
H -0.3180 1.7406 -0.9524
C 2.6107 -1.7291 -1.6153
O -1.9154 0.2932 2.3855
H 0.5250 -2.8849 1.9735
C 1.7146 -1.7256 0.6047
C 0.5048 -1.8860 1.5294
C 2.1335 -0.2700 0.2762
H 2.5646 -2.2122 1.0892
H 3.4151 0.2994 -1.4226
H 2.9868 0.0133 0.8915
H 2.4646 -1.9024 -2.6822
N 0.2249 -2.1287 -1.3090
C -1.5912 0.5525 1.2342
H -3.4341 4.7795 1.3890
H -0.6316 4.0297 -1.7613
C 1.5518 -2.4115 -0.7606
H -0.6915 -3.6630 -0.1366
C -1.7245 1.9388 0.6773
C -2.5850 2.8132 1.3388
C -1.1865 3.6891 -0.8986
H -3.1052 2.4524 2.2142
H -2.1925 5.5614 -0.6041

O=C(N[C@H]1CN[C@H]2CCC[C@@H]2C1)c1ccccc1, C15H20N2O

Frequencies (harmonic, cm-1): 22, 28, 54, 66, 86, 133, 152, 190, 212, 255, 307, 322, 356, 395, 408, 413, 428, 494, 506, 526, 537, 549, 620, 625, 678, 702, 718, 727, 773, 805, 815, 844, 862, 866, 898, 913, 935, 944, 951, 969, 989, 994, 1000, 1012, 1018, 1025, 1049, 1072, 1099, 1115, 1118, 1134, 1147, 1160, 1167, 1174, 1196, 1202, 1214, 1240, 1262, 1267, 1271, 1286, 1314, 1319, 1327, 1329, 1334, 1353, 1358, 1363, 1376, 1391, 1413, 1426, 1475, 1480, 1489, 1496, 1502, 1505, 1521, 1522, 1554, 1628, 1652, 1720, 2897, 2970, 3009, 3026, 3044, 3048, 3069, 3088, 3092, 3092, 3094, 3102, 3119, 3172, 3185, 3195, 3206, 3213, 3523, 3636
Zero-point energy: 9.046 eV
Entropy at 298.15 K (vibrations below 60 cm^-1 counted as 60): 522.8 J/(mol K)
Rotational constants (GHz): 0.811, 0.218, 0.200

38
C15H20N2O
H -2.8636 3.5889 1.3754
N -0.1928 -2.1516 1.1004
H -1.4983 -3.9931 -2.6892
O 2.4608 1.9199 0.0905
H -1.8792 5.8339 1.7071
H 1.8077 -0.2550 -1.6227
C -1.2420 4.9928 1.4732
H 2.2175 -1.9252 -1.2291
C 1.3469 1.7025 0.5470
C -1.7956 3.7304 1.2921
H -2.4010 -2.2433 -0.4040
C -0.9763 2.6469 0.9951
H 1.8602 -2.7315 1.2043
H 0.5646 6.1533 1.4784
H 1.3173 -1.5631 2.4246
N 0.9028 0.4519 0.8050
H -0.0193 0.2940 1.1724
H 0.5324 -2.8644 -2.9022
H -0.5704 -0.7085 -1.0697
C 0.1322 5.1719 1.3437
C -1.7037 -3.0103 -0.7455
H -0.5349 -2.8414 1.7568
H -0.3964 -1.4510 -3.3774
C -0.2643 -2.1877 -2.5870
H 0.3603 -3.5052 -0.4268
C -0.3115 -2.6422 -0.2642
H -2.4320 -2.5156 -2.7477
C 0.4024 2.8207 0.8726
C 1.6849 -0.7250 0.4776
C 1.2154 -1.8596 1.3811
H -2.0531 -3.9720 -0.3711
C 0.1004 -1.5567 -1.2482
H -1.4300 1.6775 0.8356
C 1.5276 -1.1064 -1.0019
C 0.9493 4.0921 1.0374
C -1.5639 -2.9835 -2.2875
H 2.7288 -0.4932 0.6855
H 2.0168 4.2087 0.9183

O=C(N[C@H]1CN[C@@H]2CCC[C@@H]2C1)c1ccccc1, C15H20N2O

Frequencies (harmonic, cm-1): 30, 32, 49, 68, 83, 124, 164, 177, 210, 238, 298, 315, 326, 365, 399, 411, 434, 443, 465, 496, 546, 625, 628, 653, 676, 698, 705, 726, 771, 802, 812, 846, 861, 864, 872, 901, 914, 947, 953, 963, 991, 996, 1012, 1017, 1020, 1047, 1059, 1065, 1086, 1099, 1113, 1126, 1151, 1166, 1174, 1179, 1196, 1201, 1219, 1242, 1261, 1273, 1286, 1290, 1310, 1324, 1327, 1336, 1341, 1348, 1351, 1364, 1375, 1388, 1407, 1419, 1476, 1480, 1490, 1492, 1497, 1506, 1518, 1522, 1552, 1629, 1652, 1729, 2916, 2946, 2997, 3032, 3046, 3060, 3064, 3074, 3089, 3094, 3104, 3108, 3125, 3177, 3186, 3196, 3206, 3213, 3539, 3638
Zero-point energy: 9.039 eV
Entropy at 298.15 K (vibrations below 60 cm^-1 counted as 60): 525.9 J/(mol K)
Rotational constants (GHz): 1.459, 0.164, 0.158

38
C15H20N2O
N 0.2383 -1.0481 -0.0280
H 3.3228 -2.6726 -1.8158
C 2.7415 -4.7512 -1.7989
C -1.7041 4.2255 0.3081
H 0.8468 0.7284 0.8086
H 1.9232 -6.7244 -1.5751
H 3.5614 -5.0759 -2.4237
H -2.0872 0.0025 0.4254
H -2.3901 2.5093 -0.8739
C -1.3027 0.5271 0.9839
H -2.7509 2.0319 1.4431
H -0.1303 3.1471 -1.5491
H -1.2294 0.0477 1.9624
H -0.5581 -1.6401 -0.1843
C -1.5894 2.7860 -0.1713
H -2.7540 4.4489 0.5054
N -0.2662 2.5599 -0.7379
H 0.1573 2.4331 2.1622
H -0.8365 0.7459 -1.7133
H -1.2713 2.7203 3.1391
H -0.1680 -3.6060 0.4673
C -1.7034 1.9915 1.1324
C 0.0052 0.3615 0.2227
C 1.5506 -2.9806 -0.6740
H -1.3225 4.9497 2.3339
C 1.4680 -1.5167 -0.3669
H -1.3499 4.9398 -0.4357
H 0.1278 4.6017 1.4101
C -0.0413 1.1639 -1.0724
C 1.8197 -5.6788 -1.3223
H 0.9100 1.0619 -1.5913
C 0.6344 -3.9142 -0.1898
C -0.8646 2.8067 2.1321
O 2.4516 -0.7952 -0.4190
C 2.6118 -3.4087 -1.4699
C 0.7706 -5.2601 -0.5118
H 0.0639 -5.9800 -0.1241
C -0.8854 4.2624 1.6115